Calculated positions (Å) and forces (eV/Å, ±0.009), one bond to hydrogen stretched or pressed. Atoms in the order of the SMILES, hydrogens last

molecule                                bond     relaxed length (Å)  length (Å)  force on H, away from its neighbour (eV/Å)  energy above the relaxed shape (eV)
NC1C=C1                                 C3–H8    1.075               0.946       6.839                                       0.387
COC(CC#N)(OC)[C@H]1CO1                  C9–H20   1.086               1.411       -4.583                                      1.012
COC(=O)c1ccc([SiH3])cc1                 Si9–H19  1.475               1.770       -2.881                                      0.526
N#Cc1ccc([SiH3])s1                      Si7–H13  1.473               1.768       -2.902                                      0.529
Cc1ccc([C@H]2CC[C@@H](c3ccco3)C2=O)cc1  C13–H32  1.074               1.290       -4.424                                      0.581
CC(=O)C[C@H]1COC(=O)[C@H]1CCl           C4–H16   1.096               1.316       -3.816                                      0.515
CC[C@@H]1C=C[C@H]([N+](=O)[O-])C=C1     C6–H20   1.089               1.198       -2.649                                      0.161
CC(C)(C)[C@H](O)/C=C\C(=O)S             S11–H25  1.338               1.231       3.780                                       0.184

## NC1C=C1

9
positions, forces
N -1.436 -0.104 -0.009 -0.023 -0.002 0.028
C -0.117 0.330 -0.413 0.061 -0.048 -0.047
C 0.906 0.639 0.617 -1.746 -4.072 -5.061
C 1.132 -0.433 -0.087 -0.072 -0.030 -0.083
H -1.881 -0.631 -0.749 0.004 -0.002 0.002
H -1.369 -0.712 0.798 -0.006 0.001 -0.010
H -0.164 0.927 -1.317 0.000 0.004 0.004
H 1.155 1.207 1.331 1.784 4.127 5.154
H 1.740 -1.302 -0.267 -0.002 0.022 0.013

## COC(CC#N)(OC)[C@H]1CO1

22
positions, forces
C 0.648 0.958 -2.059 0.014 0.018 -0.009
O -0.135 0.069 -1.277 -0.084 -0.079 0.046
C 0.255 -0.063 0.059 0.157 0.098 0.355
C 1.716 -0.516 0.168 0.018 -0.028 0.023
C 2.095 -0.798 1.551 -0.008 0.014 -0.031
N 2.383 -1.028 2.645 0.037 -0.005 0.024
O 0.188 1.152 0.753 -0.003 0.013 -0.052
C -1.114 1.719 0.826 0.001 -0.035 0.019
C -0.648 -1.105 0.691 0.039 -0.555 3.832
C -1.837 -1.631 0.026 -0.111 0.052 0.184
O -0.621 -2.386 0.076 0.140 0.329 0.216
H 1.600 0.507 -2.342 0.004 -0.004 -0.003
H 0.829 1.894 -1.531 -0.004 -0.001 0.003
H 0.073 1.153 -2.959 0.001 0.000 0.007
H 1.840 -1.419 -0.429 0.005 0.011 0.004
H 2.369 0.265 -0.214 -0.010 -0.001 -0.008
H -1.785 1.099 1.421 0.018 0.001 -0.003
H -0.994 2.683 1.309 0.004 0.016 0.002
H -1.538 1.855 -0.169 -0.003 0.004 -0.019
H -0.573 -1.125 2.100 -0.212 0.145 -4.577
H -2.640 -2.028 0.634 0.001 0.001 -0.005
H -2.094 -1.258 -0.954 -0.002 0.006 -0.008

## COC(=O)c1ccc([SiH3])cc1

21
positions, forces
C -2.039 3.190 1.867 -0.008 -0.036 0.001
O -1.137 2.342 1.147 -0.010 -0.003 0.014
C -1.508 1.053 1.105 0.005 0.007 -0.010
O -2.514 0.636 1.623 -0.009 0.000 0.002
C -0.542 0.209 0.354 0.024 -0.007 0.004
C -0.814 -1.153 0.240 -0.027 0.012 0.009
C 0.066 -1.980 -0.442 -0.016 -0.050 -0.005
C 1.232 -1.470 -1.026 -0.027 -0.089 0.050
Si 2.404 -2.579 -1.963 -0.144 -2.381 0.995
C 1.490 -0.100 -0.898 0.065 -0.027 -0.039
C 0.615 0.736 -0.217 -0.017 0.012 0.003
H -3.019 3.180 1.398 -0.003 0.000 0.001
H -1.602 4.179 1.825 0.011 0.029 0.001
H -2.134 2.852 2.896 0.004 0.006 -0.011
H -1.713 -1.543 0.696 0.007 0.000 -0.006
H -0.154 -3.039 -0.512 0.016 0.023 -0.001
H 2.051 -2.627 -3.396 -0.001 -0.086 0.049
H 3.777 -2.055 -1.834 -0.011 -0.078 0.022
H 2.316 -4.219 -1.303 0.139 2.667 -1.081
H 2.389 0.322 -1.329 -0.002 0.001 0.004
H 0.826 1.790 -0.122 0.002 -0.002 -0.003

## N#Cc1ccc([SiH3])s1

13
positions, forces
N -2.576 1.143 -3.343 0.011 -0.006 0.010
C -1.885 0.772 -2.490 -0.014 0.011 -0.010
C -1.040 0.325 -1.440 -0.004 -0.001 0.001
C -0.459 -0.913 -1.314 0.024 -0.007 0.034
C 0.323 -1.009 -0.140 0.026 -0.053 -0.009
C 0.333 0.144 0.615 0.048 0.094 0.048
Si 1.236 0.406 2.221 1.701 1.979 -0.311
S -0.626 1.354 -0.129 0.005 0.022 0.013
H -0.595 -1.703 -2.035 -0.003 -0.007 -0.005
H 0.864 -1.899 0.146 -0.009 0.016 -0.010
H 0.284 0.723 3.299 0.066 0.069 -0.017
H 1.939 -0.854 2.515 0.050 0.060 -0.008
H 2.394 1.733 2.066 -1.901 -2.177 0.262

## Cc1ccc([C@H]2CC[C@@H](c3ccco3)C2=O)cc1

34
positions, forces
C 1.374 1.198 -4.875 -0.010 -0.012 0.003
C 0.686 1.090 -3.543 0.006 0.016 -0.017
C 1.177 0.236 -2.554 0.023 -0.018 -0.026
C 0.538 0.114 -1.330 -0.011 0.006 0.016
C -0.618 0.848 -1.056 -0.006 -0.005 0.030
C -1.312 0.702 0.266 -0.011 -0.021 -0.007
C -1.918 -0.674 0.564 0.021 0.020 0.026
C -2.069 -0.695 2.090 -0.010 0.018 -0.008
C -0.807 0.008 2.619 -0.007 -0.014 0.004
C 0.319 -0.910 2.924 -0.019 0.051 0.065
C 1.101 -1.093 4.016 -0.026 0.014 -0.027
C 2.040 -2.121 3.676 0.150 -0.124 0.041
C 1.757 -2.481 2.403 1.517 -2.701 -2.683
O 0.710 -1.753 1.922 0.113 -0.182 -0.147
C -0.413 0.966 1.476 0.006 0.011 -0.017
O 0.463 1.787 1.543 -0.001 -0.001 0.009
C -1.105 1.706 -2.034 -0.015 0.035 -0.023
C -0.461 1.825 -3.263 -0.015 -0.004 0.014
H 1.126 0.347 -5.511 0.004 0.004 0.003
H 2.456 1.214 -4.755 0.008 0.000 -0.001
H 1.075 2.103 -5.399 -0.002 0.003 -0.001
H 2.078 -0.334 -2.745 -0.010 0.005 0.006
H 0.945 -0.546 -0.575 0.008 -0.013 0.008
H -2.107 1.454 0.338 -0.001 0.008 -0.003
H -2.860 -0.830 0.044 -0.010 -0.001 -0.006
H -1.222 -1.451 0.247 0.000 -0.003 -0.007
H -2.180 -1.699 2.490 0.001 -0.013 0.003
H -2.948 -0.117 2.380 0.008 -0.006 -0.002
H -0.991 0.600 3.515 0.010 -0.010 -0.005
H 1.021 -0.556 4.945 0.010 -0.015 -0.013
H 2.816 -2.533 4.296 -0.011 0.005 -0.011
H 2.263 -3.345 1.590 -1.743 2.966 2.782
H -1.992 2.295 -1.835 0.015 -0.017 -0.004
H -0.856 2.503 -4.009 0.005 -0.002 -0.001

## CC(=O)C[C@H]1COC(=O)[C@H]1CCl

23
positions, forces
C 2.854 1.557 -0.671 0.035 0.002 0.024
C 1.626 1.373 0.180 -0.044 0.037 -0.265
O 1.354 2.124 1.091 -0.024 -0.038 0.019
C 0.746 0.186 -0.161 -0.839 0.237 -3.046
C -0.483 0.093 0.728 -0.046 0.001 -0.218
C -1.481 1.211 0.432 -0.017 0.031 -0.039
O -2.288 0.729 -0.665 0.000 0.001 0.038
C -2.249 -0.619 -0.703 0.045 0.031 0.024
O -2.830 -1.269 -1.523 -0.024 -0.022 -0.023
C -1.358 -1.125 0.422 -0.017 -0.041 0.007
C -0.694 -2.425 0.034 0.018 0.030 -0.021
Cl 0.359 -3.011 1.352 -0.004 -0.001 0.001
H 3.429 2.406 -0.314 -0.004 -0.008 0.003
H 2.563 1.718 -1.709 -0.011 0.001 0.006
H 3.466 0.656 -0.645 0.000 -0.003 -0.002
H 0.416 0.268 -1.432 0.965 -0.238 3.684
H 1.366 -0.709 -0.065 -0.058 -0.004 -0.201
H -0.174 0.120 1.770 0.041 0.005 -0.019
H -2.134 1.405 1.282 -0.012 -0.004 0.010
H -1.020 2.140 0.113 0.005 -0.012 0.004
H -2.013 -1.308 1.280 0.007 0.008 -0.005
H -1.439 -3.190 -0.157 -0.005 -0.007 0.002
H -0.071 -2.315 -0.849 -0.009 -0.002 0.016

## CC[C@@H]1C=C[C@H]([N+](=O)[O-])C=C1

22
positions, forces
C 1.445 1.130 -1.322 0.000 0.013 -0.030
C 0.444 2.029 -0.612 0.018 0.006 0.011
C -0.541 1.264 0.293 -0.038 0.002 0.006
C 0.173 0.562 1.403 0.002 0.035 -0.009
C 0.102 -0.747 1.635 -0.052 -0.119 0.036
C -0.725 -1.667 0.799 -1.416 -1.276 1.336
N 0.203 -2.701 0.158 -0.114 -0.108 0.100
O 1.068 -2.287 -0.592 -0.020 0.031 0.016
O 0.010 -3.873 0.442 0.041 -0.002 -0.032
C -1.482 -0.979 -0.289 -0.039 -0.102 0.044
C -1.398 0.331 -0.504 0.015 0.043 0.017
H 0.942 0.402 -1.956 -0.001 -0.005 0.005
H 2.050 0.570 -0.610 0.001 0.001 0.004
H 2.112 1.722 -1.948 -0.002 -0.005 0.013
H 0.971 2.763 0.002 -0.005 -0.003 -0.004
H -0.136 2.595 -1.345 -0.001 0.001 -0.001
H -1.198 2.019 0.742 0.010 -0.007 -0.005
H 0.788 1.177 2.050 -0.003 -0.004 -0.003
H 0.647 -1.195 2.456 -0.001 0.011 -0.013
H -1.444 -2.349 1.472 1.595 1.501 -1.490
H -2.120 -1.600 -0.905 0.003 0.003 -0.003
H -1.978 0.773 -1.306 0.007 -0.010 0.003

## CC(C)(C)[C@H](O)/C=C\C(=O)S

25
positions, forces
C -0.604 -0.048 2.281 -0.020 -0.009 -0.004
C -0.120 0.785 1.097 -0.015 -0.002 -0.014
C -0.927 2.081 1.032 -0.019 -0.019 0.002
C 1.359 1.130 1.259 0.009 0.018 -0.012
C -0.318 0.033 -0.226 0.037 -0.008 0.005
O -1.695 -0.279 -0.367 -0.010 0.003 0.025
C 0.514 -1.226 -0.325 -0.022 0.013 -0.059
C 0.749 -1.923 -1.447 -0.028 0.024 0.048
C 0.209 -1.552 -2.768 0.057 -0.040 0.074
O -0.720 -0.797 -2.959 -0.013 0.013 -0.040
S 1.077 -2.350 -4.102 2.121 -1.557 2.643
H -0.037 -0.973 2.393 0.002 0.004 0.003
H -1.655 -0.306 2.165 0.020 0.004 0.001
H -0.486 0.521 3.204 -0.004 0.003 0.002
H -0.596 2.701 0.197 0.000 0.001 -0.003
H -0.792 2.650 1.951 0.005 0.012 0.010
H -1.986 1.870 0.904 0.017 0.004 -0.002
H 1.983 0.242 1.357 0.003 -0.003 0.000
H 1.501 1.733 2.156 -0.002 -0.002 -0.001
H 1.721 1.707 0.406 0.000 -0.008 0.012
H -0.011 0.705 -1.036 -0.004 0.000 -0.001
H -1.811 -0.503 -1.297 -0.008 -0.005 -0.021
H 0.957 -1.607 0.586 0.018 -0.019 0.026
H 1.376 -2.805 -1.417 0.000 0.005 -0.010
H 0.376 -1.835 -4.973 -2.143 1.571 -2.688